Reaction enthalpies from bond strengths, calculated (isolated molecules, 298.15 K, bond dissociation enthalpies in kJ/mol, ±2 kJ/mol)

CC(=O)Oc1cccc(CN)c1 + chlorine (ClCl) → hydrogen chloride (Cl) + CC(=O)Oc1ccc(Cl)c(CN)c1
Broken: H-C in CC(=O)Oc1cccc(CN)c1 473.7, Cl-Cl in chlorine (ClCl) 242.0
Formed: H-Cl in hydrogen chloride (Cl) 431.1, C-Cl in CC(=O)Oc1ccc(Cl)c(CN)c1 409.1
ΔH = 715.7 - 840.2 = -124.5 kJ/mol